**Proton affinities (computed, isolated molecules, 298.15 K, machine-learned potential, ±0.6 kcal/mol)**

CC(C)c1cccc2cc(CN)[nH]c12

ion formed,atom,proton affinity (kcal/mol)
CC(C)c1cccc2cc(C[NH3+])[nH]c12,N,218.2

CN(C)CNS(=O)(=O)c1ccccc1

ion formed,atom,proton affinity (kcal/mol)
C[NH+](C)CNS(=O)(=O)c1ccccc1,N,230.4

C=CC(OCC=CS)c1ccc(N)cc1

ion formed,atom,proton affinity (kcal/mol)
C=CC(OCC=CS)c1ccc([NH3+])cc1,N,212.9
C=CC([OH+]CC=CS)c1ccc(N)cc1,O,209.5

CCC1CC(=O)N(CN)C1

ion formed,atom,proton affinity (kcal/mol)
CCC1CC(=[OH+])N(CN)C1,O,225.9
CCC1CC(=O)N(C[NH3+])C1,N,223.5

CC(=O)Oc1cccc(OCC(N)=O)c1

ion formed,atom,proton affinity (kcal/mol)
CC(=O)Oc1cccc(OCC(N)=[OH+])c1,O,214.3
CC(=[OH+])Oc1cccc(OCC(N)=O)c1,O,210.7